**Bond dissociation enthalpies (computed, isolated molecules, 298.15 K, from a machine-learned potential, ±2 kJ/mol)**

**2-cyanopyridine (N#Cc1ccccn1)**

bond: radicals formed | bond dissociation enthalpy (kJ/mol)
C-C: [C]#N + [c]1ccccn1 | 527
C-H: N#Cc1[c]cccn1 + hydrogen atom ([H]) | 479
C-H: N#Cc1c[c]ccn1 + hydrogen atom ([H]) | 472
C-H: N#Cc1cc[c]cn1 + hydrogen atom ([H]) | 477
C-H: N#Cc1ccc[c]n1 + hydrogen atom ([H]) | 453

**N#Cc1cccnc1C(=O)N=[N+]=[N-]**

C-C: [C]#N + [N-]=[N+]=NC(=O)c1[c]cccn1 | 543
C-C: N#Cc1[c]nccc1 + [N-]=[N+]=N[C]=O | 392
C-N: N#Cc1cccnc1[C]=O + [N]=[N+]=[N-] | 327
C-H: N#Cc1[c]ccnc1C(=O)N=[N+]=[N-] + hydrogen atom ([H]) | 479
C-H: N#Cc1c[c]cnc1C(=O)N=[N+]=[N-] + hydrogen atom ([H]) | 478
C-H: N#Cc1cc[c]nc1C(=O)N=[N+]=[N-] + hydrogen atom ([H]) | 453

**N#Cc1cccnc1C(=O)O**

C-C: [C]#N + O=C(O)c1[c]cccn1 | 544
C-C: N#Cc1[c]nccc1 + O=[C]O | 413
C-O: N#Cc1cccnc1[C]=O + hydroxyl radical ([OH]) | 466
C-H: N#Cc1[c]ccnc1C(=O)O + hydrogen atom ([H]) | 480
C-H: N#Cc1c[c]cnc1C(=O)O + hydrogen atom ([H]) | 480
C-H: N#Cc1cc[c]nc1C(=O)O + hydrogen atom ([H]) | 459
O-H: N#Cc1cccnc1C([O])=O + hydrogen atom ([H]) | 470

**N#Cc1cccnc1C=[N+]=[N-]**

C-C: [C]#N + [N-]=[N+]=Cc1[c]cccn1 | 562
C-C: N#Cc1[c]nccc1 + [CH]=[N+]=[N-] | 439
C-H: N#Cc1[c]ccnc1C=[N+]=[N-] + hydrogen atom ([H]) | 476
C-H: N#Cc1c[c]cnc1C=[N+]=[N-] + hydrogen atom ([H]) | 481
C-H: N#Cc1cc[c]nc1C=[N+]=[N-] + hydrogen atom ([H]) | 451
C-H: N#Cc1cccnc1[C]=[N+]=[N-] + hydrogen atom ([H]) | 423